**Tautomers (computed, isolated molecules, 298.15 K, from a machine-learned potential, ±0.7 kcal/mol)**

tautomer A	tautomer B	ΔH (A to B) (kcal/mol)	ΔG (A to B) (kcal/mol)
C(=NC1CCCc2scnc21)c1cc[nH]c1	C1=CC(=CNC2CCCc3scnc32)C=N1	11.7	12.0